Isomers (calculated, gas phase, 298.15 K, ±0.9 kJ/mol)

C6H11F2NO

| isomer | ΔH relative to the lowest isomer listed (kJ/mol) |
| --- | --- |
| CN(/C=C/CO)CC(F)F | 0 |
| CN(/C=C\CO)CC(F)F | 17 |

C9H11BO3

| isomer | ΔH relative to the lowest isomer listed (kJ/mol) |
| --- | --- |
| OB(O)[C@H](c1ccccc1)[C@H]1CO1 | 0 |
| OB(O)[C@H](c1ccccc1)[C@@H]1CO1 | 5 |

C5H7ClFN

| isomer | ΔH relative to the lowest isomer listed (kJ/mol) |
| --- | --- |
| C=C[C@H](F)N/C=C\Cl | 0 |
| C=C[C@H](F)N/C=C/Cl | 14 |

C12H15NO2

| isomer | ΔH relative to the lowest isomer listed (kJ/mol) |
| --- | --- |
| CC/C=C/C(=O)OCc1ccc(N)cc1 | 0 |
| CC/C=C\C(=O)OCc1ccc(N)cc1 | 8 |